Calculated tautomeric equilibria (isolated molecules, 298.15 K, ±0.7 kcal/mol)

tautomer A: tautomer B | ΔH (A to B) (kcal/mol) | ΔG (A to B) (kcal/mol)
- CSC1=C(Cl)C(=C=NO)C2=C(NNC=N2)C1=N: CSc1c(Cl)c(C=NO)c2ncnnc2c1N | -51.7 | -51.3
- CSc1c(N)c2c(c(=CN=O)c1Cl)=NC=NN2: CSc1c(Cl)c(C=NO)c2ncnnc2c1N | -35.1 | -35.1
- CSc1c(Cl)c(C=NO)c2[nH]cnnc-2c1=N: CSc1c(Cl)c(C=NO)c2ncnnc2c1N | -19.0 | -19.6